## Isomers of C6H14N2O2Si (computed, gas phase, 298.15 K, ±0.009 eV)

{"isomer": "CO/C(CNC(C)=O)=N/C[SiH3]", "relative_enthalpy_ev": 0.000}
{"isomer": "CO/C(CNC(C)=O)=N\\C[SiH3]", "relative_enthalpy_ev": 0.068}